Conformers, computed (isolated molecules, atoms numbered as in the SMILES, hydrogens last, machine-learned potential, ±0.4 kJ/mol)

COC(=O)C(=C=O)CB(O)O

{"conformer": "1", "shape": "C1-O2-C3-O4 2°; O2-C3-C5-C6 4°; C3-C5-C8-B9 -63°; C5-C8-B9-O10 -131°; C8-B9-O10-H17 -177°; hydrogen bond O11-H···O4 1.85 Å", "energy_above_the_lowest_kj_per_mol": 0.00}
{"conformer": "2", "shape": "C1-O2-C3-O4 2°; O2-C3-C5-C6 3°; C3-C5-C8-B9 -67°; C5-C8-B9-O10 -126°; C8-B9-O10-H17 1°; hydrogen bond O11-H···O4 1.89 Å", "energy_above_the_lowest_kj_per_mol": 14.04}
{"conformer": "3", "shape": "C1-O2-C3-O4 0°; O2-C3-C5-C6 2°; C3-C5-C8-B9 -45°; C5-C8-B9-O10 139°; C8-B9-O10-H17 178°", "energy_above_the_lowest_kj_per_mol": 24.61}

18
COC(=O)C(=C=O)CB(O)O conformer 1, 0.00 kJ/mol
C 0.537 -2.667 -1.736
O -0.139 -2.062 -0.627
C -0.087 -0.723 -0.596
O 0.461 -0.063 -1.458
C -0.755 -0.157 0.564
C -1.244 -1.016 1.451
O -1.671 -1.736 2.245
C -0.948 1.338 0.745
B 0.394 2.184 0.861
O 0.484 3.064 1.898
O 1.416 2.093 -0.021
H 0.108 -2.322 -2.672
H 0.389 -3.733 -1.615
H 1.595 -2.421 -1.712
H -1.554 1.516 1.632
H -1.528 1.709 -0.106
H 1.309 3.554 1.863
H 1.230 1.444 -0.715

18
COC(=O)C(=C=O)CB(O)O conformer 2, 14.04 kJ/mol
C -2.532 -1.964 0.430
O -1.272 -1.701 -0.200
C -0.589 -0.670 0.316
O -0.980 -0.021 1.265
C 0.667 -0.421 -0.376
C 0.934 -1.175 -1.435
O 1.194 -1.810 -2.363
C 1.648 0.632 0.109
B 1.106 2.132 -0.014
O 1.812 3.100 -0.669
O -0.061 2.518 0.541
H -2.960 -2.793 -0.121
H -3.173 -1.089 0.371
H -2.382 -2.231 1.472
H 2.589 0.508 -0.429
H 1.867 0.420 1.159
H 2.629 2.781 -1.049
H -0.499 1.784 0.992

18
COC(=O)C(=C=O)CB(O)O conformer 3, 24.61 kJ/mol
C 0.301 -3.080 -0.513
O 0.996 -1.829 -0.499
C 0.320 -0.823 0.085
O -0.784 -0.942 0.566
C 1.052 0.436 0.080
C 2.238 0.472 -0.507
O 3.273 0.530 -1.020
C 0.425 1.646 0.728
B -1.096 1.799 0.320
O -1.975 2.169 1.294
O -1.415 1.650 -0.999
H 0.104 -3.414 0.502
H -0.641 -2.983 -1.047
H 0.961 -3.771 -1.023
H 0.509 1.580 1.813
H 0.957 2.549 0.420
H -2.881 2.278 1.005
H -2.346 1.733 -1.206

C=CCCSCC(=C)C

{"conformer": "1", "shape": "C1-C2-C3-C4 -115°; C2-C3-C4-S5 -176°; C3-C4-S5-C6 -70°; C4-S5-C6-C7 -61°; S5-C6-C7-C8 112°", "energy_above_the_lowest_kj_per_mol": 0.00}
{"conformer": "2", "shape": "C1-C2-C3-C4 -118°; C2-C3-C4-S5 178°; C3-C4-S5-C6 70°; C4-S5-C6-C7 61°; S5-C6-C7-C8 -112°", "energy_above_the_lowest_kj_per_mol": 0.19}
{"conformer": "3", "shape": "C1-C2-C3-C4 116°; C2-C3-C4-S5 178°; C3-C4-S5-C6 177°; C4-S5-C6-C7 67°; S5-C6-C7-C8 -111°", "energy_above_the_lowest_kj_per_mol": 2.84}
{"conformer": "4", "shape": "C1-C2-C3-C4 -119°; C2-C3-C4-S5 -178°; C3-C4-S5-C6 179°; C4-S5-C6-C7 66°; S5-C6-C7-C8 -111°", "energy_above_the_lowest_kj_per_mol": 3.06}
{"conformer": "5", "shape": "C1-C2-C3-C4 -111°; C2-C3-C4-S5 -60°; C3-C4-S5-C6 92°; C4-S5-C6-C7 65°; S5-C6-C7-C8 -110°", "energy_above_the_lowest_kj_per_mol": 3.17}

O=C(N[C@H]1CCO[C@H]2CCCCC[C@H]12)c1ccncc1

{"conformer": "1", "shape": "O1-C2-N3-C4 3°; C2-N3-C4-C5 122°; O1-C2-C15-C16 -20°; N3 on C4 equatorial; C9 on C8 equatorial; C13 on C14 equatorial", "energy_above_the_lowest_kj_per_mol": 0.00}
{"conformer": "2", "shape": "O1-C2-N3-C4 3°; C2-N3-C4-C5 84°; O1-C2-C15-C16 -165°; N3 on C4 equatorial; C9 on C8 equatorial; C13 on C14 equatorial", "energy_above_the_lowest_kj_per_mol": 0.64}
{"conformer": "3", "shape": "O1-C2-N3-C4 1°; C2-N3-C4-C5 135°; O1-C2-C15-C16 -154°; N3 on C4 equatorial; C9 on C8 equatorial; C13 on C14 equatorial", "energy_above_the_lowest_kj_per_mol": 0.68}
{"conformer": "4", "shape": "O1-C2-N3-C4 1°; C2-N3-C4-C5 112°; O1-C2-C15-C16 -162°; N3 on C4 equatorial; C9 on C8 equatorial; C13 on C14 equatorial", "energy_above_the_lowest_kj_per_mol": 3.90}
{"conformer": "5", "shape": "O1-C2-N3-C4 2°; C2-N3-C4-C5 87°; O1-C2-C15-C16 -176°; N3 on C4 equatorial; C9 on C8 equatorial; C13 on C14 equatorial", "energy_above_the_lowest_kj_per_mol": 4.65}

O=C(N[C@H]1CCO[C@H]2CCCCC[C@@H]12)c1ccncc1

{"conformer": "1", "shape": "O1-C2-N3-C4 -4°; C2-N3-C4-C5 162°; O1-C2-C15-C16 20°; N3 on C4 equatorial; C9 on C8 equatorial; C13 on C14 axial", "energy_above_the_lowest_kj_per_mol": 0.00}
{"conformer": "2", "shape": "O1-C2-N3-C4 2°; C2-N3-C4-C5 159°; O1-C2-C15-C16 -24°; N3 on C4 equatorial; C9 on C8 equatorial; C13 on C14 axial", "energy_above_the_lowest_kj_per_mol": 0.01}
{"conformer": "3", "shape": "O1-C2-N3-C4 0°; C2-N3-C4-C5 154°; O1-C2-C15-C16 -25°; N3 on C4 equatorial; C9 on C8 equatorial; C13 on C14 axial", "energy_above_the_lowest_kj_per_mol": 3.77}
{"conformer": "4", "shape": "O1-C2-N3-C4 -2°; C2-N3-C4-C5 77°; O1-C2-C15-C16 -163°; N3 on C4 equatorial; C9 on C8 equatorial; C13 on C14 axial", "energy_above_the_lowest_kj_per_mol": 6.98}
{"conformer": "5", "shape": "O1-C2-N3-C4 -2°; C2-N3-C4-C5 130°; O1-C2-C15-C16 -17°; hydrogen bond N3-H···O7 2.26 Å", "energy_above_the_lowest_kj_per_mol": 8.11}

O=C(N[C@H]1CCO[C@@H]2CCCCC[C@H]21)c1ccncc1

{"conformer": "1", "shape": "O1-C2-N3-C4 1°; C2-N3-C4-C5 136°; O1-C2-C15-C16 159°; N3 on C4 axial; C9 on C8 equatorial; C13 on C14 equatorial", "energy_above_the_lowest_kj_per_mol": 0.00}
{"conformer": "2", "shape": "O1-C2-N3-C4 0°; C2-N3-C4-C5 123°; O1-C2-C15-C16 -27°; N3 on C4 axial; C9 on C8 equatorial; C13 on C14 equatorial", "energy_above_the_lowest_kj_per_mol": 0.51}
{"conformer": "3", "shape": "O1-C2-N3-C4 -3°; C2-N3-C4-C5 78°; O1-C2-C15-C16 -160°; N3 on C4 axial; C9 on C8 equatorial; C13 on C14 equatorial", "energy_above_the_lowest_kj_per_mol": 0.88}
{"conformer": "4", "shape": "O1-C2-N3-C4 1°; C2-N3-C4-C5 112°; O1-C2-C15-C16 -24°; N3 on C4 axial; C9 on C8 equatorial; C13 on C14 equatorial", "energy_above_the_lowest_kj_per_mol": 0.89}
{"conformer": "5", "shape": "O1-C2-N3-C4 -1°; C2-N3-C4-C5 133°; O1-C2-C15-C16 -24°; N3 on C4 axial; C9 on C8 equatorial; C13 on C14 equatorial", "energy_above_the_lowest_kj_per_mol": 12.43}

CC(=O)/C=N/OC(=O)Cc1ccncc1

{"conformer": "1", "shape": "C1-C2-C4-N5 -2°; C4-N5-O6-C7 179°; N5-O6-C7-O8 -2°; O6-C7-C9-C10 -87°; C7-C9-C10-C11 -66°", "energy_above_the_lowest_kj_per_mol": 0.00}
{"conformer": "2", "shape": "C1-C2-C4-N5 -2°; C4-N5-O6-C7 179°; N5-O6-C7-O8 -2°; O6-C7-C9-C10 -94°; C7-C9-C10-C11 -64°", "energy_above_the_lowest_kj_per_mol": 0.11}
{"conformer": "3", "shape": "C1-C2-C4-N5 3°; C4-N5-O6-C7 -176°; N5-O6-C7-O8 -1°; O6-C7-C9-C10 -80°; C7-C9-C10-C11 118°", "energy_above_the_lowest_kj_per_mol": 0.37}
{"conformer": "4", "shape": "C1-C2-C4-N5 2°; C4-N5-O6-C7 175°; N5-O6-C7-O8 179°; O6-C7-C9-C10 -70°; C7-C9-C10-C11 -43°", "energy_above_the_lowest_kj_per_mol": 0.77}
{"conformer": "5", "shape": "C1-C2-C4-N5 -1°; C4-N5-O6-C7 179°; N5-O6-C7-O8 -2°; O6-C7-C9-C10 169°; C7-C9-C10-C11 -113°", "energy_above_the_lowest_kj_per_mol": 1.57}